# Reaction enthalpies from bond strengths, computed (gas phase, 298.15 K, bond dissociation enthalpies in kJ/mol, machine-learned potential, ±3 kJ/mol)

C=CC(=O)OCc1ccc([N+](=O)[O-])cc1 + chlorine, ClCl -> hydrogen chloride, Cl + C=CC(=O)OCc1ccc([N+](=O)[O-])cc1Cl
Broken: H-C in C=CC(=O)OCc1ccc([N+](=O)[O-])cc1 475.2, Cl-Cl in chlorine, ClCl 242.0
Formed: H-Cl in hydrogen chloride, Cl 431.1, C-Cl in C=CC(=O)OCc1ccc([N+](=O)[O-])cc1Cl 403.1
ΔH = 717.2 - 834.2 = -117.0 kJ/mol